**Computed bond dissociation enthalpy by substituent (gas phase, 298.15 K, ±0.6 kcal/mol)**

substituent,molecule,product,bond dissociation enthalpy (kcal/mol)
amino,NCC(=O)CCc1ccccc1,N[CH]C(=O)CCc1ccccc1 + [H],77.3
vinyl,C=CCC(=O)CCc1ccccc1,C=C[CH]C(=O)CCc1ccccc1 + [H],81.2
cyclopropyl,O=C(CCc1ccccc1)CC1CC1,O=C([CH]C1CC1)CCc1ccccc1 + [H],87.9
isopropyl,CC(C)CC(=O)CCc1ccccc1,CC(C)[CH]C(=O)CCc1ccccc1 + [H],91.8
hydroxymethyl,O=C(CCO)CCc1ccccc1,O=C([CH]CO)CCc1ccccc1 + [H],93.3

substituent,molecule,product,bond dissociation enthalpy (kcal/mol)
methylthio,CSC(=O)COC(C)=O,CS[C]=O + [CH2]OC(C)=O,80.3
H,CC(=O)OCC=O,[CH2]OC(C)=O + [CH]=O,81.0
acetyl,CC(=O)OCC(=O)C(C)=O,[CH2]OC(C)=O + CC(=O)[C]=O,81.7
4-(trifluoromethyl)phenyl,CC(=O)OCC(=O)c1ccc(C(F)(F)F)cc1,[CH2]OC(C)=O + O=[C]c1ccc(C(F)(F)F)cc1,82.2
cyanomethyl,CC(=O)OCC(=O)CC#N,[CH2]OC(C)=O + N#CC[C]=O,84.1

substituent,molecule,product,bond dissociation enthalpy (kcal/mol)
cyclobutyl,c1ccc(C(c2cccs2)C2CCC2)cc1,[c]1ccc(C(c2cccs2)C2CCC2)cc1 + [H],112.9
methoxycarbonyl,COC(=O)C(c1ccccc1)c1cccs1,COC(=O)C(c1cc[c]cc1)c1cccs1 + [H],112.9
allyl,C=CCC(c1ccccc1)c1cccs1,C=CCC(c1cc[c]cc1)c1cccs1 + [H],112.9
chloromethyl,ClCC(c1ccccc1)c1cccs1,ClCC(c1cc[c]cc1)c1cccs1 + [H],112.9
nitro,O=[N+]([O-])C(c1ccccc1)c1cccs1,O=[N+]([O-])C(c1cc[c]cc1)c1cccs1 + [H],113.1